# Computed bond strengths (isolated molecules, 298.15 K, from a machine-learned potential, ±2 kJ/mol)

## N#CCSCc1ccc(C(F)(F)F)cc1

| bond | radicals formed | bond dissociation enthalpy (kJ/mol) |
| --- | --- | --- |
| C-S | N#CC[S] + [CH2]c1ccc(C(F)(F)F)cc1 | 274.4 |
| C-S | [CH2]C#N + FC(F)(F)c1ccc(C[S])cc1 | 282.3 |
| C-H | N#C[CH]SCc1ccc(C(F)(F)F)cc1 + [H] | 360.3 |
| C-H | N#CCS[CH]c1ccc(C(F)(F)F)cc1 + [H] | 362.2 |
| C-C | [CH2]SCC#N + FC(F)(F)c1cc[c]cc1 | 414.0 |
| C-C | N#CCSCc1cc[c]cc1 + F[C](F)F | 462.2 |
| C-C | [C]#N + [CH2]SCc1ccc(C(F)(F)F)cc1 | 471.2 |
| C-H | N#CCSCc1[c]cc(C(F)(F)F)cc1 + [H] | 478.1 |
| C-H | N#CCSCc1c[c]c(C(F)(F)F)cc1 + [H] | 478.6 |
| C-F | N#CCSCc1ccc([C](F)F)cc1 + [F] | 497.3 |

## N#CCSCc1ccc(Cl)cc1

| bond | radicals formed | bond dissociation enthalpy (kJ/mol) |
| --- | --- | --- |
| C-S | N#CC[S] + [CH2]c1ccc(Cl)cc1 | 274.6 |
| C-S | [CH2]C#N + [S]Cc1ccc(Cl)cc1 | 283.3 |
| C-H | N#C[CH]SCc1ccc(Cl)cc1 + [H] | 360.1 |
| C-H | N#CCS[CH]c1ccc(Cl)cc1 + [H] | 362.5 |
| C-Cl | N#CCSCc1cc[c]cc1 + [Cl] | 405.8 |
| C-C | [CH2]SCC#N + Clc1cc[c]cc1 | 415.7 |
| C-C | [C]#N + [CH2]SCc1ccc(Cl)cc1 | 471.9 |
| C-H | N#CCSCc1[c]cc(Cl)cc1 + [H] | 474.4 |
| C-H | N#CCSCc1c[c]c(Cl)cc1 + [H] | 479.2 |

## N#CCSCc1ccccc1

| bond | radicals formed | bond dissociation enthalpy (kJ/mol) |
| --- | --- | --- |
| C-S | N#CC[S] + [CH2]c1ccccc1 | 276.8 |
| C-S | [CH2]C#N + [S]Cc1ccccc1 | 283.5 |
| C-H | N#C[CH]SCc1ccccc1 + [H] | 360.4 |
| C-H | N#CCS[CH]c1ccccc1 + [H] | 363.6 |
| C-C | [CH2]SCC#N + [c]1ccccc1 | 413.7 |
| C-H | N#CCSCc1c[c]ccc1 + [H] | 471.7 |
| C-C | [C]#N + [CH2]SCc1ccccc1 | 472.4 |
| C-H | N#CCSCc1cc[c]cc1 + [H] | 472.8 |
| C-H | N#CCSCc1[c]cccc1 + [H] | 473.3 |

## N#Cc1ccc(CSCBr)cc1

| bond | radicals formed | bond dissociation enthalpy (kJ/mol) |
| --- | --- | --- |
| C-S | [CH2]c1ccc(C#N)cc1 + [S]CBr | 268.5 |
| C-Br | [CH2]SCc1ccc(C#N)cc1 + [Br] | 268.6 |
| C-S | N#Cc1ccc(C[S])cc1 + [CH2]Br | 315.5 |
| C-H | N#Cc1ccc([CH]SCBr)cc1 + [H] | 356.3 |
| C-H | N#Cc1ccc(CS[CH]Br)cc1 + [H] | 398.9 |
| C-C | N#Cc1cc[c]cc1 + [CH2]SCBr | 413.0 |
| C-H | N#Cc1c[c]c(CSCBr)cc1 + [H] | 477.5 |
| C-H | N#Cc1[c]cc(CSCBr)cc1 + [H] | 479.6 |
| C-C | [C]#N + BrCSCc1cc[c]cc1 | 559.4 |